# Vibrations (computed, isolated molecules, harmonic)

## Cc1cnccc1O, C6H7NO

Harmonic vibrations (cm^-1): 134, 179, 263, 278, 401, 433, 433, 532, 580, 610, 752, 780, 826, 866, 936, 984, 1018, 1069, 1073, 1160, 1214, 1257, 1300, 1317, 1365, 1424, 1443, 1488, 1503, 1539, 1637, 1659, 3045, 3111, 3134, 3159, 3170, 3186, 3833
Zero-point energy: 75.9 kcal/mol
Entropy at 298.15 K (vibrations below 60 cm^-1 counted as 60): 342.9 J/(mol K)
Rotational constants (GHz): 3.361, 2.247, 1.358

## Cc1cnccc1S, C6H7NS

Harmonic vibrations (cm^-1): 85, 152, 219, 258, 261, 355, 423, 440, 537, 580, 702, 741, 824, 836, 938, 938, 990, 1015, 1063, 1083, 1123, 1220, 1232, 1266, 1331, 1419, 1435, 1496, 1501, 1517, 1597, 1626, 2743, 3029, 3091, 3129, 3154, 3175, 3196
Zero-point energy: 72.5 kcal/mol
Entropy at 298.15 K (vibrations below 60 cm^-1 counted as 60): 361.7 J/(mol K)
Rotational constants (GHz): 2.878, 1.554, 1.016

## Cc1cnccc1S(C)(=O)=O, C7H9NO2S

Harmonic vibrations (cm^-1): 57, 108, 125, 184, 201, 219, 275, 294, 305, 351, 425, 455, 478, 535, 568, 587, 697, 742, 785, 827, 859, 944, 971, 974, 1000, 1023, 1064, 1076, 1110, 1190, 1213, 1227, 1258, 1326, 1352, 1380, 1426, 1433, 1459, 1460, 1487, 1494, 1514, 1599, 1625, 3055, 3062, 3125, 3147, 3164, 3166, 3179, 3187, 3220
Zero-point energy: 97.2 kcal/mol
Entropy at 298.15 K (vibrations below 60 cm^-1 counted as 60): 420.1 J/(mol K)
Rotational constants (GHz): 1.750, 0.817, 0.640

## Clc1ccncc1Cl, C5H3Cl2N

Harmonic vibrations (cm^-1): 140, 195, 233, 335, 430, 437, 491, 543, 699, 734, 772, 842, 941, 991, 1050, 1101, 1169, 1214, 1248, 1295, 1426, 1499, 1594, 1604, 3187, 3190, 3220
Zero-point energy: 43.7 kcal/mol
Entropy at 298.15 K (vibrations below 60 cm^-1 counted as 60): 346.2 J/(mol K)
Rotational constants (GHz): 1.948, 1.452, 0.832

## Clc1cnccc1Br, C5H3BrClN

Harmonic vibrations (cm^-1): 129, 159, 223, 283, 390, 428, 466, 533, 677, 729, 758, 841, 940, 990, 1045, 1088, 1161, 1208, 1246, 1292, 1423, 1494, 1590, 1598, 3187, 3189, 3219
Zero-point energy: 43.3 kcal/mol
Entropy at 298.15 K (vibrations below 60 cm^-1 counted as 60): 357.8 J/(mol K)
Rotational constants (GHz): 1.717, 0.986, 0.626